Bond strengths, computed (isolated molecules, 298.15 K, machine-learned potential, ±2 kJ/mol)

CON1CC(C(F)(F)F)CC1=O:

| bond | radicals formed | bond dissociation enthalpy (kJ/mol) |
| --- | --- | --- |
| C-F | CON1CC([C](F)F)CC1=O + [F] | 533.5 |
| C-H | CON1C[C](C(F)(F)F)CC1=O + [H] | 418.2 |
| C-H | [CH2]ON1CC(C(F)(F)F)CC1=O + [H] | 414.9 |
| C-C | CON1C[CH]CC1=O + F[C](F)F | 411.4 |
| C-H | CON1CC(C(F)(F)F)[CH]C1=O + [H] | 403.3 |
| C-H | CON1[CH]C(C(F)(F)F)CC1=O + [H] | 392.6 |
| N-O | C[O] + O=C1CC(C(F)(F)F)C[N]1 | 251.3 |
| C-O | [CH3] + [O]N1CC(C(F)(F)F)CC1=O | 244.2 |

[C-]#[N+]CCC=C:

| bond | radicals formed | bond dissociation enthalpy (kJ/mol) |
| --- | --- | --- |
| C-H | [C-]#[N+]CCC=[CH] + [H] | 463.9 |
| C-H | [C-]#[N+]CC[C]=C + [H] | 453.8 |
| C-C | [C-]#[N+]C[CH2] + [CH]=C | 425.9 |
| C-H | [C-]#[N+][CH]CC=C + [H] | 392.4 |
| C-H | [C-]#[N+]C[CH]C=C + [H] | 364.7 |
| C-C | [C-]#[N+][CH2] + [CH2]C=C | 293.4 |

C#CCCC(C)F:

| bond | radicals formed | bond dissociation enthalpy (kJ/mol) |
| --- | --- | --- |
| C-H | [C]#CCCC(C)F + [H] | 557.1 |
| C-C | [C]#C + [CH2]CC(C)F | 525.3 |
| C-F | C#CCC[CH]C + [F] | 483.8 |
| C-H | C#CCCC([CH2])F + [H] | 431.8 |
| C-H | C#CC[CH]C(C)F + [H] | 424.6 |
| C-H | C#CCC[C](C)F + [H] | 413.3 |
| C-C | C#CCC[CH]F + [CH3] | 389.1 |
| C-C | C#CC[CH2] + C[CH]F | 387.0 |
| C-H | C#C[CH]CC(C)F + [H] | 374.8 |
| C-C | C#C[CH2] + [CH2]C(C)F | 336.0 |

C=CC(OCC=CC(=O)O)OC(C)=O:

| bond | radicals formed | bond dissociation enthalpy (kJ/mol) |
| --- | --- | --- |
| C-H | [CH]=CC(OCC=CC(=O)O)OC(C)=O + [H] | 469.7 |
| C-H | C=CC(OCC=[C]C(=O)O)OC(C)=O + [H] | 466.6 |
| C-H | C=[C]C(OCC=CC(=O)O)OC(C)=O + [H] | 465.9 |
| C-O | C=CC(OCC=C[C]=O)OC(C)=O + [OH] | 462.6 |
| C-H | C=CC(OC[C]=CC(=O)O)OC(C)=O + [H] | 458.3 |
| O-H | C=CC(OCC=CC([O])=O)OC(C)=O + [H] | 458.0 |
| C-C | [CH]=CCOC(C=C)OC(C)=O + O=[C]O | 442.8 |
| C-C | [CH]=C + CC(=O)O[CH]OCC=CC(=O)O | 423.3 |
| C-C | [CH2]OC(C=C)OC(C)=O + [CH]=CC(=O)O | 422.6 |
| C-H | [CH2]C(=O)OC(C=C)OCC=CC(=O)O + [H] | 416.6 |
| C-O | C=CC([O])OCC=CC(=O)O + C[C]=O | 410.2 |
| C-C | C=CC(O[C]=O)OCC=CC(=O)O + [CH3] | 393.6 |
| C-H | C=C[C](OCC=CC(=O)O)OC(C)=O + [H] | 363.0 |
| C-H | C=CC(O[CH]C=CC(=O)O)OC(C)=O + [H] | 327.7 |
| C-O | C=C[CH]OCC=CC(=O)O + CC([O])=O | 321.1 |
| C-O | C=C[CH]OC(C)=O + [O]CC=CC(=O)O | 315.4 |
| C-O | C=CC([O])OC(C)=O + [CH2]C=CC(=O)O | 290.5 |

CN(C)c1nc2ccc(C(N)=O)cc2[nH]1:

| bond | radicals formed | bond dissociation enthalpy (kJ/mol) |
| --- | --- | --- |
| C-H | CN(C)c1nc2[c]cc(C(N)=O)cc2[nH]1 + [H] | 479.5 |
| C-H | CN(C)c1nc2ccc(C(N)=O)[c]c2[nH]1 + [H] | 471.3 |
| C-H | CN(C)c1nc2c[c]c(C(N)=O)cc2[nH]1 + [H] | 463.9 |
| N-H | CN(C)c1nc2ccc(C([NH])=O)cc2[nH]1 + [H] | 459.5 |
| C-N | C[N]C + NC(=O)c1ccc2n[c][nH]c2c1 | 439.9 |
| C-C | CN(C)c1nc2cc[c]cc2[nH]1 + N[C]=O | 430.2 |
| C-N | CN(C)c1nc2ccc([C]=O)cc2[nH]1 + [NH2] | 406.7 |
| C-H | [CH2]N(C)c1nc2ccc(C(N)=O)cc2[nH]1 + [H] | 382.7 |
| N-H | CN(C)C1=Nc2ccc(C(N)=O)cc2[N]1 + [H] | 352.1 |
| C-N | [CH3] + C[N]c1nc2ccc(C(N)=O)cc2[nH]1 | 291.2 |

C=CCCC(O)CO:

| bond | radicals formed | bond dissociation enthalpy (kJ/mol) |
| --- | --- | --- |
| C-H | [CH]=CCCC(O)CO + [H] | 467.2 |
| C-H | C=[C]CCC(O)CO + [H] | 451.5 |
| O-H | C=CCCC([O])CO + [H] | 446.8 |
| O-H | C=CCCC(O)C[O] + [H] | 443.7 |
| C-C | [CH]=C + [CH2]CC(O)CO | 420.9 |
| C-H | C=CC[CH]C(O)CO + [H] | 417.5 |
| C-O | C=CCC[CH]CO + [OH] | 411.5 |
| C-O | [CH2]C(O)CCC=C + [OH] | 405.6 |
| C-H | C=CCCC(O)[CH]O + [H] | 399.4 |
| C-H | C=CCC[C](O)CO + [H] | 394.9 |
| C-C | [CH2]CC=C + O[CH]CO | 364.0 |
| C-C | C=CCC[CH]O + [CH2]O | 356.3 |
| C-H | C=C[CH]CC(O)CO + [H] | 354.3 |
| C-C | [CH2]C=C + [CH2]C(O)CO | 316.9 |

CCc1cocc1Br:

| bond | radicals formed | bond dissociation enthalpy (kJ/mol) |
| --- | --- | --- |
| C-H | CCc1co[c]c1Br + [H] | 507.0 |
| C-H | CCc1[c]occ1Br + [H] | 501.0 |
| C-C | [CH2]C + Brc1[c]coc1 | 467.9 |
| C-H | [CH2]Cc1cocc1Br + [H] | 426.7 |
| C-H | C[CH]c1cocc1Br + [H] | 370.3 |
| C-Br | CCc1[c]coc1 + [Br] | 364.8 |
| C-C | [CH3] + [CH2]c1cocc1Br | 330.3 |

CC(C)(C)COc1cccc(C(=O)O)c1:

| bond | radicals formed | bond dissociation enthalpy (kJ/mol) |
| --- | --- | --- |
| C-H | CC(C)(C)COc1cc[c]c(C(=O)O)c1 + [H] | 480.3 |
| C-H | CC(C)(C)COc1[c]c(C(=O)O)ccc1 + [H] | 477.3 |
| C-H | CC(C)(C)COc1[c]ccc(C(=O)O)c1 + [H] | 474.3 |
| C-H | CC(C)(C)COc1c[c]cc(C(=O)O)c1 + [H] | 472.6 |
| C-O | CC(C)(C)COc1cccc([C]=O)c1 + [OH] | 458.0 |
| O-H | CC(C)(C)COc1cccc(C([O])=O)c1 + [H] | 457.7 |
| C-C | CC(C)(C)COc1c[c]ccc1 + O=[C]O | 447.9 |
| C-H | [CH2]C(C)(C)COc1cccc(C(=O)O)c1 + [H] | 430.4 |
| C-O | CC(C)(C)C[O] + O=C(O)c1c[c]ccc1 | 428.4 |
| C-H | CC(C)(C)[CH]Oc1cccc(C(=O)O)c1 + [H] | 408.1 |
| C-C | [CH3] + C[C](C)COc1cccc(C(=O)O)c1 | 370.8 |
| C-C | C[C](C)C + [CH2]Oc1cccc(C(=O)O)c1 | 363.8 |
| C-O | [CH2]C(C)(C)C + [O]c1cccc(C(=O)O)c1 | 295.6 |